Computed bond dissociation enthalpies (gas phase, 298.15 K, some bonds left out, ±0.6 kcal/mol):

Cc1nc(C(O)C2CCCCC2)c2[nH]cnc2c1C(F)F:

| bond | radicals formed | bond dissociation enthalpy (kcal/mol) |
| --- | --- | --- |
| C-H | Cc1nc(C(O)C2CCCCC2)c2[nH][c]nc2c1C(F)F + [H] (hydrogen atom) | 116.2 |
| C-F | Cc1nc(C(O)C2CCCCC2)c2[nH]cnc2c1[CH]F + [F] (fluorine atom) | 108.0 |
| C-C | Cc1[c]c2nc[nH]c2c(C(O)C2CCCCC2)n1 + F[CH]F | 107.7 |
| O-H | Cc1nc(C([O])C2CCCCC2)c2[nH]cnc2c1C(F)F + [H] (hydrogen atom) | 105.2 |
| C-C | [CH3] (methyl radical) + OC(c1n[c]c(C(F)F)c2nc[nH]c12)C1CCCCC1 | 101.2 |
| N-H | Cc1nc(C(O)C2CCCCC2)c2c(c1C(F)F)N=C[N]2 + [H] (hydrogen atom) | 99.9 |
| C-C | Cc1n[c]c2[nH]cnc2c1C(F)F + O[CH]C1CCCCC1 | 99.7 |
| C-H | Cc1nc(C(O)C2C[CH]CCC2)c2[nH]cnc2c1C(F)F + [H] (hydrogen atom) | 99.2 |
| C-H | Cc1nc(C(O)C2CC[CH]CC2)c2[nH]cnc2c1C(F)F + [H] (hydrogen atom) | 99.1 |
| C-H | Cc1nc(C(O)C2[CH]CCCC2)c2[nH]cnc2c1C(F)F + [H] (hydrogen atom) | 98.0 |
| C-H | Cc1nc(C(O)[C]2CCCCC2)c2[nH]cnc2c1C(F)F + [H] (hydrogen atom) | 96.6 |
| C-H | Cc1nc(C(O)C2CCCCC2)c2[nH]cnc2c1[C](F)F + [H] (hydrogen atom) | 96.4 |
| C-H | [CH2]c1nc(C(O)C2CCCCC2)c2[nH]cnc2c1C(F)F + [H] (hydrogen atom) | 90.9 |
| C-O | Cc1nc([CH]C2CCCCC2)c2[nH]cnc2c1C(F)F + [OH] (hydroxyl radical) | 86.0 |
| C-H | Cc1nc([C](O)C2CCCCC2)c2[nH]cnc2c1C(F)F + [H] (hydrogen atom) | 82.1 |

Cc1nc(CC(C)C(N)=O)c(CO)[nH]1:

| bond | radicals formed | bond dissociation enthalpy (kcal/mol) |
| --- | --- | --- |
| C-C | Cc1n[c]c(CO)[nH]1 + [CH2]C(C)C(N)=O | 117.0 |
| N-H | Cc1nc(CC(C)C([NH])=O)c(CO)[nH]1 + [H] (hydrogen atom) | 114.0 |
| C-C | Cc1nc(CC(C)C(N)=O)[c][nH]1 + [CH2]O | 113.3 |
| O-H | Cc1nc(CC(C)C(N)=O)c(C[O])[nH]1 + [H] (hydrogen atom) | 109.6 |
| C-C | [CH3] (methyl radical) + CC(Cc1n[c][nH]c1CO)C(N)=O | 109.5 |
| C-H | [CH2]C(Cc1nc(C)[nH]c1CO)C(N)=O + [H] (hydrogen atom) | 102.0 |
| C-N | Cc1nc(CC(C)[C]=O)c(CO)[nH]1 + [NH2] (amino radical) | 102.0 |
| C-C | C[CH]Cc1nc(C)[nH]c1CO + N[C]=O | 93.5 |
| N-H | CC1=NC(CC(C)C(N)=O)=C(CO)[N]1 + [H] (hydrogen atom) | 93.0 |
| C-H | C[C](Cc1nc(C)[nH]c1CO)C(N)=O + [H] (hydrogen atom) | 92.9 |
| C-H | Cc1nc([CH]C(C)C(N)=O)c(CO)[nH]1 + [H] (hydrogen atom) | 91.2 |
| C-H | [CH2]c1nc(CC(C)C(N)=O)c(CO)[nH]1 + [H] (hydrogen atom) | 89.2 |
| C-H | Cc1nc(CC(C)C(N)=O)c([CH]O)[nH]1 + [H] (hydrogen atom) | 88.7 |
| C-C | Cc1nc(C[CH]C(N)=O)c(CO)[nH]1 + [CH3] (methyl radical) | 85.5 |
| C-O | [CH2]c1[nH]c(C)nc1CC(C)C(N)=O + [OH] (hydroxyl radical) | 84.2 |
| C-C | [CH2]c1nc(C)[nH]c1CO + C[CH]C(N)=O | 78.4 |

Cc1nc(CCO)[nH]c1NCc1cccnc1:

| bond | radicals formed | bond dissociation enthalpy (kcal/mol) |
| --- | --- | --- |
| C-H | Cc1nc(CCO)[nH]c1NCc1c[c]cnc1 + [H] (hydrogen atom) | 113.3 |
| C-H | Cc1nc(CCO)[nH]c1NCc1[c]ccnc1 + [H] (hydrogen atom) | 112.7 |
| C-C | Cc1n[c][nH]c1NCc1cccnc1 + [CH2]CO | 112.5 |
| C-C | [CH3] (methyl radical) + OCCc1n[c]c(NCc2cccnc2)[nH]1 | 110.3 |
| O-H | Cc1nc(CC[O])[nH]c1NCc1cccnc1 + [H] (hydrogen atom) | 107.8 |
| C-H | Cc1nc(CCO)[nH]c1NCc1cc[c]nc1 + [H] (hydrogen atom) | 107.7 |
| C-H | Cc1nc(CCO)[nH]c1NCc1[c]nccc1 + [H] (hydrogen atom) | 107.1 |
| C-N | Cc1[c][nH]c(CCO)n1 + [NH]Cc1cccnc1 | 107.0 |
| C-O | [CH2]Cc1nc(C)c(NCc2cccnc2)[nH]1 + [OH] (hydroxyl radical) | 98.6 |
| C-H | Cc1nc(C[CH]O)[nH]c1NCc1cccnc1 + [H] (hydrogen atom) | 94.1 |
| C-H | [CH2]c1nc(CCO)[nH]c1NCc1cccnc1 + [H] (hydrogen atom) | 89.6 |
| C-H | Cc1nc([CH]CO)[nH]c1NCc1cccnc1 + [H] (hydrogen atom) | 88.9 |
| C-H | Cc1nc(CCO)[nH]c1N[CH]c1cccnc1 + [H] (hydrogen atom) | 82.6 |
| N-H | CC1=C(NCc2cccnc2)[N]C(CCO)=N1 + [H] (hydrogen atom) | 79.3 |
| N-H | Cc1nc(CCO)[nH]c1[N]Cc1cccnc1 + [H] (hydrogen atom) | 78.0 |
| C-N | Cc1nc(CCO)[nH]c1[NH] + [CH2]c1cccnc1 | 49.5 |